# Calculated conformers (gas phase, atoms numbered as in the SMILES, hydrogens last, ±0.1 kcal/mol)

## OCC(=S)CCl

{"conformer": "1", "shape": "H7-O1-C2-C3 80°; O1-C2-C3-S4 152°; C2-C3-C5-Cl6 -56°", "delta_e_kcal_per_mol": 0.00}
{"conformer": "2", "shape": "H7-O1-C2-C3 76°; O1-C2-C3-S4 -125°; C2-C3-C5-Cl6 65°", "delta_e_kcal_per_mol": 1.38}
{"conformer": "3", "shape": "H7-O1-C2-C3 -68°; O1-C2-C3-S4 -95°; C2-C3-C5-Cl6 -37°", "delta_e_kcal_per_mol": 2.82}

## OCC(=S)Cl

{"conformer": "1", "shape": "H6-O1-C2-C3 0°; O1-C2-C3-S4 0°", "delta_e_kcal_per_mol": 0.00}
{"conformer": "2", "shape": "H6-O1-C2-C3 -61°; O1-C2-C3-S4 -135°", "delta_e_kcal_per_mol": 2.65}
{"conformer": "3", "shape": "H6-O1-C2-C3 -165°; O1-C2-C3-S4 -136°", "delta_e_kcal_per_mol": 5.07}

## OCC(=S)c1ccc(C(F)(F)F)cc1

{"conformer": "1", "shape": "H15-O1-C2-C3 1°; O1-C2-C3-S4 -1°; C2-C3-C5-C6 3°; C7-C8-C9-F10 -13°", "delta_e_kcal_per_mol": 0.00}
{"conformer": "2", "shape": "H15-O1-C2-C3 66°; O1-C2-C3-S4 -106°; C2-C3-C5-C6 -12°; C7-C8-C9-F10 -40°", "delta_e_kcal_per_mol": 2.83}
{"conformer": "3", "shape": "H15-O1-C2-C3 65°; O1-C2-C3-S4 -104°; C2-C3-C5-C6 -16°; C7-C8-C9-F10 167°", "delta_e_kcal_per_mol": 2.86}
{"conformer": "4", "shape": "H15-O1-C2-C3 -60°; O1-C2-C3-S4 -127°; C2-C3-C5-C6 30°; C7-C8-C9-F10 -23°", "delta_e_kcal_per_mol": 4.22}

## OCC(=S)c1ccccc1

{"conformer": "1", "shape": "H11-O1-C2-C3 -2°; O1-C2-C3-S4 0°; C2-C3-C5-C6 0°", "delta_e_kcal_per_mol": 0.00}
{"conformer": "2", "shape": "H11-O1-C2-C3 63°; O1-C2-C3-S4 -102°; C2-C3-C5-C6 164°", "delta_e_kcal_per_mol": 3.27}
{"conformer": "3", "shape": "H11-O1-C2-C3 -56°; O1-C2-C3-S4 -128°; C2-C3-C5-C6 -151°", "delta_e_kcal_per_mol": 4.26}

## OCCC(=S)B(O)O

{"conformer": "1", "shape": "H9-O1-C2-C3 46°; O1-C2-C3-C4 52°; C2-C3-C4-S5 95°; C3-C4-B6-O7 174°; C4-B6-O7-H14 0°; hydrogen bond O1-H···O8 2.29 Å", "delta_e_kcal_per_mol": 0.00}
{"conformer": "2", "shape": "H9-O1-C2-C3 55°; O1-C2-C3-C4 59°; C2-C3-C4-S5 -105°; C3-C4-B6-O7 4°; C4-B6-O7-H14 179°", "delta_e_kcal_per_mol": 0.81}
{"conformer": "3", "shape": "H9-O1-C2-C3 -67°; O1-C2-C3-C4 -177°; C2-C3-C4-S5 -99°; C3-C4-B6-O7 -179°; C4-B6-O7-H14 1°", "delta_e_kcal_per_mol": 1.39}

## OCCC(=S)CCF

{"conformer": "1", "shape": "H9-O1-C2-C3 81°; O1-C2-C3-C4 -66°; C2-C3-C4-S5 -96°; C3-C4-C6-C7 -129°; C4-C6-C7-F8 65°", "delta_e_kcal_per_mol": 0.00}
{"conformer": "2", "shape": "H9-O1-C2-C3 -178°; O1-C2-C3-C4 61°; C2-C3-C4-S5 86°; C3-C4-C6-C7 -91°; C4-C6-C7-F8 62°", "delta_e_kcal_per_mol": 1.35}
{"conformer": "3", "shape": "H9-O1-C2-C3 -56°; O1-C2-C3-C4 -51°; C2-C3-C4-S5 129°; C3-C4-C6-C7 -67°; C4-C6-C7-F8 70°", "delta_e_kcal_per_mol": 1.83}
{"conformer": "4", "shape": "H9-O1-C2-C3 -179°; O1-C2-C3-C4 -66°; C2-C3-C4-S5 -100°; C3-C4-C6-C7 39°; C4-C6-C7-F8 57°", "delta_e_kcal_per_mol": 1.97}
{"conformer": "5", "shape": "H9-O1-C2-C3 55°; O1-C2-C3-C4 55°; C2-C3-C4-S5 -119°; C3-C4-C6-C7 -106°; C4-C6-C7-F8 178°", "delta_e_kcal_per_mol": 2.00}